Conformers, calculated (isolated molecules, atoms numbered as in the SMILES, hydrogens last, machine-learned potential, ±0.4 kJ/mol)

COC(=O)CC(=O)/C=C(/O)c1ccc(C#N)cc1:

conformer: shape | energy above the lowest (kJ/mol)
- 1: C1-O2-C3-O4 1°; O2-C3-C5-C6 -165°; C3-C5-C6-O7 -104°; C5-C6-C8-C9 -153°; C8-C9-O10-H25 -168° | 0.0
- 2: C1-O2-C3-O4 1°; O2-C3-C5-C6 -180°; C3-C5-C6-O7 -96°; C5-C6-C8-C9 -153°; C8-C9-O10-H25 -167° | 0.0
- 3: C1-O2-C3-O4 0°; O2-C3-C5-C6 -82°; C3-C5-C6-O7 127°; C5-C6-C8-C9 178°; C8-C9-O10-H25 171° | 2.8
- 4: C1-O2-C3-O4 0°; O2-C3-C5-C6 176°; C3-C5-C6-O7 -78°; C5-C6-C8-C9 -15°; C8-C9-O10-H25 -5° | 3.6

CC(=O)O[C@H](CP(C)C)B(O)O:

- 1: C1-C2-O4-C5 178°; C2-O4-C5-C6 -79°; O4-C5-C6-P7 166°; C5-C6-P7-C8 -83°; O4-C5-B10-O11 173° | 0.0
- 2: C1-C2-O4-C5 179°; C2-O4-C5-C6 -78°; O4-C5-C6-P7 -58°; C5-C6-P7-C8 90°; O4-C5-B10-O11 176° | 1.8
- 3: C1-C2-O4-C5 -176°; C2-O4-C5-C6 79°; O4-C5-C6-P7 41°; C5-C6-P7-C8 162°; O4-C5-B10-O11 141° | 8.9
- 4: C1-C2-O4-C5 -179°; C2-O4-C5-C6 170°; O4-C5-C6-P7 176°; C5-C6-P7-C8 -179°; O4-C5-B10-O11 -136° | 10.7
- 5: C1-C2-O4-C5 176°; C2-O4-C5-C6 -172°; O4-C5-C6-P7 177°; C5-C6-P7-C8 96°; O4-C5-B10-O11 32° | 14.7

CC(=O)Oc1ccc2nc(C#N)[nH]c2c1:

- 1: C1-C2-O4-C5 179°; C2-O4-C5-C6 -131° | 0.0
- 2: C1-C2-O4-C5 180°; C2-O4-C5-C6 -66° | 1.1
- 3: C1-C2-O4-C5 3°; C2-O4-C5-C6 86° | 18.5

CO[C@H]1C[C@H]2CN[C@H](CO)CC[C@H]2CO1:

- 1: C1-O2-C3-C4 175°; N7-C8-C9-O10 55°; C8-C9-O10-H29 -38°; O2 on C3 equatorial; C6 on C5 equatorial; C12 on C13 axial; hydrogen bond O10-H···N7 2.18 Å | 0.0
- 2: C1-O2-C3-C4 173°; N7-C8-C9-O10 55°; C8-C9-O10-H29 -39°; hydrogen bond O10-H···N7 2.19 Å | 1.0
- 3: C1-O2-C3-C4 172°; N7-C8-C9-O10 61°; C8-C9-O10-H29 -172°; hydrogen bond N7-H···O10 2.26 Å | 3.0
- 4: C1-O2-C3-C4 173°; N7-C8-C9-O10 59°; C8-C9-O10-H29 70° | 3.2
- 5: C1-O2-C3-C4 173°; N7-C8-C9-O10 -59°; C8-C9-O10-H29 38°; hydrogen bond O10-H···N7 2.28 Å | 4.1

CO[C@H]1C[C@@H]2CN[C@H](CO)CC[C@H]2CO1:

- 1: C1-O2-C3-C4 177°; N7-C8-C9-O10 52°; C8-C9-O10-H29 -41°; hydrogen bond O10-H···N7 2.16 Å | 0.0
- 2: C1-O2-C3-C4 172°; N7-C8-C9-O10 52°; C8-C9-O10-H29 -42°; hydrogen bond O10-H···N7 2.15 Å | 2.3
- 3: C1-O2-C3-C4 173°; N7-C8-C9-O10 55°; C8-C9-O10-H29 -39°; hydrogen bond O10-H···N7 2.18 Å | 7.4
- 4: C1-O2-C3-C4 178°; N7-C8-C9-O10 57°; C8-C9-O10-H29 67° | 8.7
- 5: C1-O2-C3-C4 -59°; N7-C8-C9-O10 52°; C8-C9-O10-H29 -42°; hydrogen bond O10-H···N7 2.16 Å | 10.3

CO[C@H]1C[C@@H]2CN[C@H](CO)CC[C@@H]2CO1:

- 1: C1-O2-C3-C4 174°; N7-C8-C9-O10 51°; C8-C9-O10-H29 -43°; O2 on C3 axial; C6 on C5 equatorial; C12 on C13 axial; hydrogen bond O10-H···N7 2.15 Å | 0.0
- 2: C1-O2-C3-C4 175°; N7-C8-C9-O10 57°; C8-C9-O10-H29 69°; O2 on C3 equatorial; C6 on C5 axial; C12 on C13 equatorial; hydrogen bond N7-H···O10 2.30 Å | 12.8
- 3: C1-O2-C3-C4 175°; N7-C8-C9-O10 58°; C8-C9-O10-H29 -172°; O2 on C3 equatorial; C6 on C5 axial; C12 on C13 equatorial; hydrogen bond N7-H···O10 2.22 Å | 13.1
- 4: C1-O2-C3-C4 172°; N7-C8-C9-O10 60°; C8-C9-O10-H29 -177° | 14.6
- 5: C1-O2-C3-C4 175°; N7-C8-C9-O10 -62°; C8-C9-O10-H29 42°; O2 on C3 equatorial; C6 on C5 axial; C12 on C13 equatorial | 15.7